Relaxed molecules, computed positions (Å). Atoms in the order of the SMILES, hydrogens last

21
C8H11ClO
C 0.855 -0.157 3.371
O 0.165 -0.616 2.232
C -0.041 0.421 1.301
C -0.719 -0.161 0.065
C -1.132 0.941 -0.856
C -0.752 1.028 -2.131
C 0.125 0.015 -2.781
Cl -0.763 -0.697 -4.206
C 0.546 -1.088 -1.876
C 0.163 -1.169 -0.602
H 0.959 -1.000 4.049
H 0.304 0.643 3.872
H 1.849 0.215 3.105
H 0.915 0.880 1.020
H -0.674 1.203 1.741
H -1.619 -0.672 0.429
H -1.774 1.711 -0.443
H -1.086 1.849 -2.751
H 0.986 0.489 -3.248
H 1.189 -1.845 -2.305
H 0.507 -1.989 0.014

Bonds of each atom but hydrogen, with their lengths:
C1: O2 1.409, H11 1.087, H12 1.093, H13 1.094
O2: C1 1.409, C3 1.409
C3: O2 1.409, C4 1.525, H14 1.097, H15 1.098
C4: C3 1.525, C5 1.494, C10 1.496, H16 1.097
C5: C4 1.494, C6 1.333, H17 1.084
C6: C5 1.333, C7 1.489, H18 1.082
C7: C6 1.489, Cl8 1.824, C9 1.488, H19 1.088
Cl8: C7 1.824
C9: C7 1.488, C10 1.333, H20 1.082
C10: C4 1.496, C9 1.333, H21 1.082

Double bonds: C5=C6, C9=C10

SMILES: COC[C@H]1C=C[C@H](Cl)C=C1

---

15
C6H7BrO
C 2.531 2.442 0.631
C 2.128 1.415 0.150
C 1.596 0.178 -0.417
C 0.134 0.000 -0.047
O -0.293 -1.214 -0.645
C -1.579 -1.566 -0.426
C -2.476 -0.886 0.290
Br -4.226 -1.557 0.469
H 2.901 3.345 1.049
H 2.165 -0.676 -0.050
H 1.692 0.193 -1.502
H -0.463 0.832 -0.424
H 0.014 -0.055 1.037
H -1.824 -2.498 -0.912
H -2.303 0.046 0.798

Bonds of each atom but hydrogen, with their lengths:
C1: C2 1.204, H9 1.062
C2: C1 1.204, C3 1.461
C3: C2 1.461, C4 1.519, H10 1.090, H11 1.089
C4: C3 1.519, O5 1.419, H12 1.091, H13 1.092
O5: C4 1.419, C6 1.351
C6: O5 1.351, C7 1.334, H14 1.079
C7: C6 1.334, Br8 1.883, H15 1.075
Br8: C7 1.883

Double bond: C6=C7
Triple bond: C1#C2

SMILES: C#CCCO/C=C/Br